Electron affinities of radicals (computed, isolated molecules, 298.15 K, machine-learned potential, ±0.5 kcal/mol)

| radical | anion | electron affinity (kcal/mol) |
| --- | --- | --- |
| [NH]c1cnnn1CCO | [NH-]c1cnnn1CCO | 58.6 |
| Nc1cnnn1CC[O] | Nc1cnnn1CC[O-] | 71.8 |
| [NH]c1cnnnc1 | [NH-]c1cnnnc1 | 67.7 |
| [NH]c1cnnnc1C=O | [NH-]c1cnnnc1C=O | 81.8 |
| [NH]c1cnns1 | [NH-]c1cnns1 | 57.4 |
| [NH]c1cnoc1[N+](=O)[O-] | [NH-]c1cnoc1[N+](=O)[O-] | 71.9 |
| [NH]c1cnon1 | [NH-]c1cnon1 | 54.3 |
| [NH]c1cnsc1 | [NH-]c1cnsc1 | 39.4 |
| [NH]c1cnsc1B(O)O | [NH-]c1cnsc1B(O)O | 54.6 |